## Computed conformers of CO[C@H](O)CN1CC1 (isolated molecules, atoms numbered as in the SMILES, hydrogens last, machine-learned potential, ±0.4 kJ/mol)

conformer	shape	energy above the lowest (kJ/mol)
1	C1-O2-C3-O4 -62°; O2-C3-O4-H13 -83°; O2-C3-C5-N6 74°; C3-C5-N6-C7 -94°; hydrogen bond O4-H···N6 2.13 Å	0.0
2	C1-O2-C3-O4 -64°; O2-C3-O4-H13 -148°; O2-C3-C5-N6 171°; C3-C5-N6-C7 161°; hydrogen bond O4-H···N6 2.14 Å	9.5
3	C1-O2-C3-O4 -70°; O2-C3-O4-H13 -60°; O2-C3-C5-N6 -68°; C3-C5-N6-C7 92°	10.5
4	C1-O2-C3-O4 -62°; O2-C3-O4-H13 -70°; O2-C3-C5-N6 84°; C3-C5-N6-C7 172°; hydrogen bond O4-H···N6 2.19 Å	13.0